## Bond dissociation enthalpies (computed, isolated molecules, 298.15 K, ±0.5 kcal/mol)

### CCc1cc(S)n[nH]1

bond  radicals formed             bond dissociation enthalpy (kcal/mol)
C-C   [CH3] + [CH2]c1cc(S)n[nH]1  77.4
S-H   CCc1cc([S])n[nH]1 + [H]     80.5
C-H   C[CH]c1cc(S)n[nH]1 + [H]    87.2
C-S   CCc1c[c]n[nH]1 + [SH]       92.1
N-H   CCC1=CC(S)=N[N]1 + [H]      96.5
C-H   [CH2]Cc1cc(S)n[nH]1 + [H]   101.3
C-C   [CH2]C + Sc1c[c][nH]n1      110.0
C-H   CCc1[c]c(S)n[nH]1 + [H]     121.0

### C=COC(C=C)C(N)=O

bond  radicals formed            bond dissociation enthalpy (kcal/mol)
C-O   C=C[O] + C=C[CH]C(N)=O     48.2
C-C   C=C[CH]OC=C + N[C]=O       70.8
C-H   C=CO[C](C=C)C(N)=O + [H]   80.3
C-C   C=CO[CH]C(N)=O + [CH]=C    92.3
C-O   [CH]=C + C=CC([O])C(N)=O   99.7
C-N   C=COC([C]=O)C=C + [NH2]    101.0
C-H   C=[C]C(OC=C)C(N)=O + [H]   110.0
C-H   C=[C]OC(C=C)C(N)=O + [H]   110.1
C-H   [CH]=CC(OC=C)C(N)=O + [H]  112.0
C-H   [CH]=COC(C=C)C(N)=O + [H]  114.1
N-H   C=COC(C=C)C([NH])=O + [H]  115.1

### N#Cc1cc(N)on1

bond  radicals formed         bond dissociation enthalpy (kcal/mol)
N-H   N#Cc1cc([NH])on1 + [H]  89.4
C-N   N#Cc1c[c]on1 + [NH2]    114.7
C-H   N#Cc1[c]c(N)on1 + [H]   123.3
C-C   [C]#N + Nc1c[c]no1      132.8

### OCCOCC1CC1

bond  radicals formed        bond dissociation enthalpy (kcal/mol)
C-O   [O]CCO + [CH2]C1CC1    83.8
C-C   [CH2]O + [CH2]OCC1CC1  85.2
C-O   [CH2]CO + [O]CC1CC1    87.1
C-H   OCCO[CH]C1CC1 + [H]    94.2
C-H   O[CH]COCC1CC1 + [H]    94.8
C-H   OC[CH]OCC1CC1 + [H]    95.9
C-C   [CH2]OCCO + [CH]1CC1   96.1
C-O   [OH] + [CH2]COCC1CC1   96.3
O-H   [O]CCOCC1CC1 + [H]     107.0
C-H   OCCOC[C]1CC1 + [H]     107.2
C-H   OCCOCC1[CH]C1 + [H]    109.2

### C#CCCCCCl

bond  radicals formed       bond dissociation enthalpy (kcal/mol)
C-C   C#C[CH2] + [CH2]CCCl  79.3
C-Cl  C#CCCC[CH2] + [Cl]    85.4
C-H   C#C[CH]CCCCl + [H]    88.9
C-C   C#CCC[CH2] + [CH2]Cl  89.1
C-C   C#CC[CH2] + [CH2]CCl  90.5
C-H   C#CCCC[CH]Cl + [H]    97.4
C-H   C#CCC[CH]CCl + [H]    98.7
C-H   C#CC[CH]CCCl + [H]    100.2
C-C   [C]#C + [CH2]CCCCl    125.5
C-H   [C]#CCCCCCl + [H]     133.1

### C=CC([SiH3])N=C=O

bond  radicals formed             bond dissociation enthalpy (kcal/mol)
C-Si  C=C[CH]N=C=O + [SiH3]       63.8
C-N   C=C[CH][SiH3] + [N]=C=O     73.3
C-H   C=C[C]([SiH3])N=C=O + [H]   77.0
C-C   [CH]=C + O=C=N[CH][SiH3]    90.8
Si-H  C=CC([SiH2])N=C=O + [H]     92.6
C-H   C=[C]C([SiH3])N=C=O + [H]   108.8
C-H   [CH]=CC([SiH3])N=C=O + [H]  112.0